# Geometry and vibrations (computed, isolated molecules, Å, at the energy minimum)

## OCc1ncc(Cl)s1, C4H4ClNOS

Harmonic vibrations (cm^-1): 25, 119, 172, 276, 284, 346, 369, 456, 499, 603, 635, 763, 782, 862, 1029, 1064, 1085, 1154, 1200, 1266, 1302, 1329, 1472, 1503, 1521, 1557, 3023, 3053, 3247, 3739
Zero-point energy: 49.7 kcal/mol
Entropy at 298.15 K (vibrations below 60 cm^-1 counted as 60): 371.7 J/(mol K)
Rotational constants (GHz): 4.799, 0.781, 0.674

12
OCc1ncc(Cl)s1 C4H4ClNOS
O 2.426 -0.875 0.222
H 2.210 1.164 0.113
C 1.749 0.296 0.592
C -2.044 0.521 -0.265
C 0.303 0.222 0.190
S -0.841 1.472 0.522
H -2.062 -1.413 -1.236
H 1.788 -1.430 -0.243
N -0.175 -0.804 -0.447
Cl -3.656 1.057 -0.408
C -1.515 -0.647 -0.712
H 1.818 0.437 1.673

## OCc1ncc2c(n1)CC[C@@H]2Cc1cn[nH]n1, C11H13N5O

Harmonic vibrations (cm^-1): 31, 41, 57, 76, 101, 125, 179, 189, 222, 274, 329, 347, 380, 416, 445, 472, 507, 536, 559, 582, 602, 656, 700, 721, 741, 774, 778, 806, 856, 878, 899, 944, 953, 980, 982, 992, 1026, 1044, 1058, 1068, 1116, 1147, 1160, 1165, 1197, 1204, 1211, 1220, 1257, 1260, 1270, 1273, 1284, 1312, 1329, 1341, 1347, 1358, 1389, 1422, 1430, 1457, 1476, 1480, 1492, 1498, 1501, 1512, 1568, 1615, 1637, 3026, 3048, 3052, 3059, 3064, 3070, 3104, 3110, 3123, 3158, 3267, 3679, 3728
Zero-point energy: 152.6 kcal/mol
Entropy at 298.15 K (vibrations below 60 cm^-1 counted as 60): 499.3 J/(mol K)
Rotational constants (GHz): 0.813, 0.341, 0.303

30
OCc1ncc2c(n1)CC[C@@H]2Cc1cn[nH]n1 C11H13N5O
H 3.757 -0.290 1.218
H 0.398 -2.548 1.211
N -1.695 -1.299 -2.467
C -1.884 -0.112 0.681
C -1.515 -0.143 -1.821
N 1.758 -0.102 1.056
H -2.633 0.191 1.414
C 0.477 -0.417 0.892
H 3.702 2.299 0.709
C -2.417 0.280 -0.711
C -0.363 0.468 -2.342
H 0.102 1.402 -2.081
C -0.179 1.825 1.226
H -2.156 -2.217 0.105
H -0.905 2.626 1.304
O 4.311 0.470 1.437
H -0.562 -2.095 -3.963
H -2.558 1.361 -0.749
N 1.101 2.168 1.399
C 2.003 1.188 1.304
C -1.571 -1.626 0.807
N 0.149 -0.309 -3.295
H -3.391 -0.185 -0.860
H 3.544 2.085 2.448
C 3.446 1.575 1.488
H -1.820 -1.955 1.815
C -0.548 0.517 0.967
C -0.054 -1.785 0.581
N -0.680 -1.337 -3.316
H 0.181 -2.033 -0.456